**Geometry (calculated, isolated molecules, Å, at the energy minimum)**

26
C9H15NO
H -0.263 1.562 -2.449
H 1.818 -0.408 -1.230
C 1.116 0.041 -0.528
H -0.714 -0.457 3.617
H 0.315 -2.584 1.051
C 1.033 1.529 -0.742
H -1.446 0.696 0.246
N -0.164 -0.611 -0.761
C -0.566 -2.355 1.651
H -1.356 -1.820 -1.897
C -0.924 -0.089 2.623
H -2.123 -0.877 -0.193
C 0.696 1.975 -2.131
C -1.233 -0.374 0.190
H 1.440 1.609 -2.840
C -0.344 -1.391 -1.855
C -0.904 -0.899 1.564
C 1.252 2.376 0.265
H 1.487 2.015 1.258
H 1.440 -0.173 0.492
H -0.373 -2.654 2.679
H 1.212 3.446 0.118
H -1.156 0.963 2.517
H -1.383 -2.965 1.260
H 0.647 3.059 -2.197
O 0.494 -1.613 -2.707

Structure: C=C(C)CN(C=O)CC(=C)C

19
C7H8N2O2
C 1.081 -0.472 -1.354
C -1.661 -0.811 -1.154
H -1.479 -2.120 -2.845
O 0.811 -0.482 2.756
C -0.962 -1.474 -2.152
C 0.417 -1.301 -2.243
N 1.089 1.055 0.507
C 0.377 0.196 -0.350
H 2.047 0.781 0.640
C -1.001 0.016 -0.248
H 1.145 2.253 2.177
C 0.476 1.578 1.651
H -2.729 -0.942 -1.062
H -1.573 0.499 0.531
H 2.151 -0.331 -1.435
H 0.978 -1.814 -3.011
O -0.821 0.777 3.440
H -0.464 2.076 1.443
N 0.118 0.516 2.707

Structure: O=[N+]([O-])CNc1ccccc1